Electron affinities of radicals, calculated (gas phase, 298.15 K, ±1.9 kJ/mol)

radical: anion; electron affinity (kJ/mol)
[CH2]C(=O)NC=CCCl: [CH2-]C(=O)NC=CCCl; 211
[CH2]C(=O)C=CCl: [CH2-]C(=O)C=CCl; 221
CC(=O)[N]C=CCCl: CC(=O)[N-]C=CCCl; 269